Reaction enthalpies from bond strengths (computed, isolated molecules, 298.15 K, bond dissociation enthalpies in kJ/mol, ±3 kJ/mol)

CC(=O)C1c2nnc([Si](C)(C)CCN)nc2CCC1(C)C(=O)O + S → O=C(O)S + CC(=O)C1c2nnc([Si](C)(C)CCN)nc2CCC1C: ΔH 20.1 kJ/mol
  broken: C-C in CC(=O)C1c2nnc([Si](C)(C)CCN)nc2CCC1(C)C(=O)O 371.4, S-H in S 380.5
  formed: C-S in O=C(O)S 326.6, C-H in CC(=O)C1c2nnc([Si](C)(C)CCN)nc2CCC1C 405.2

CC(=O)CC1CCC1NN + O → CC(=O)O + CC1CCC1NN: ΔH -26.9 kJ/mol
  broken: C-C in CC(=O)CC1CCC1NN 354.3, O-H in O 496.4
  formed: C-O in CC(=O)O 457.5, C-H in CC1CCC1NN 420.1